**Calculated electron affinities of radicals (isolated molecules, 298.15 K, machine-learned potential, ±2 kJ/mol)**

radical                                           anion                                              electron affinity (kJ/mol)
[NH]C(=O)C1CC1OCF                                 [NH-]C(=O)C1CC1OCF                                 300
NC(=O)[C]1CC1OCF                                  NC(=O)[C-]1CC1OCF                                  202
[NH]C(=O)C1CC2CCCCNC2C1                           [NH-]C(=O)C1CC2CCCCNC2C1                           284
NC(=O)[C]1CC2CCCCNC2C1                            NC(=O)[C-]1CC2CCCCNC2C1                            114
NC(=O)C1CC2CCCC[N]C2C1                            NC(=O)C1CC2CCCC[N-]C2C1                            161
[NH]C(=O)C1CC2CCNC21                              [NH-]C(=O)C1CC2CCNC21                              285
NC(=O)[C]1CC2CCNC12                               NC(=O)[C-]1CC2CCNC12                               140
[NH]C(=O)C1CCC(Oc2ccc3oc(S)nc3c2)CNC1             [NH-]C(=O)C1CCC(Oc2ccc3oc(S)nc3c2)CNC1             316
NC(=O)[C]1CCC(Oc2ccc3oc(S)nc3c2)CNC1              NC(=O)[C-]1CCC(Oc2ccc3oc(S)nc3c2)CNC1              142
NC(=O)C1CCC(Oc2ccc3oc([S])nc3c2)CNC1              NC(=O)C1CCC(Oc2ccc3oc([S-])nc3c2)CNC1              316
NC(=O)C1CCC(Oc2ccc3oc(S)nc3c2)C[N]C1              NC(=O)C1CCC(Oc2ccc3oc(S)nc3c2)C[N-]C1              181
[NH]C(=O)C1CCC1NO                                 [NH-]C(=O)C1CCC1NO                                 311
NC(=O)[C]1CCC1NO                                  NC(=O)[C-]1CCC1NO                                  173
NC(=O)C1CCC1[N]O                                  NC(=O)C1CCC1[N-]O                                  108
[NH]C(=O)C1CCC2CCCNC2C1                           [NH-]C(=O)C1CCC2CCCNC2C1                           288
NC(=O)[C]1CCC2CCCNC2C1                            NC(=O)[C-]1CCC2CCCNC2C1                            137
NC(=O)C1CCC2CCC[N]C2C1                            NC(=O)C1CCC2CCC[N-]C2C1                            113
[NH]C(=O)C1CCCC(Cl)(C(N)=O)CC1C(=O)Cc1nncnc1Br    [NH-]C(=O)C1CCCC(Cl)(C(N)=O)CC1C(=O)Cc1nncnc1Br    339
NC(=O)[C]1CCCC(Cl)(C(N)=O)CC1C(=O)Cc1nncnc1Br     NC(=O)[C-]1CCCC(Cl)(C(N)=O)CC1C(=O)Cc1nncnc1Br     201
[NH]C(=O)C1(Cl)CCCC(C(N)=O)C(C(=O)Cc2nncnc2Br)C1  [NH-]C(=O)C1(Cl)CCCC(C(N)=O)C(C(=O)Cc2nncnc2Br)C1  363
NC(=O)C1CCCC(Cl)(C(N)=O)C[C]1C(=O)Cc1nncnc1Br     NC(=O)C1CCCC(Cl)(C(N)=O)C[C-]1C(=O)Cc1nncnc1Br     287
NC(=O)C1CCCC(Cl)(C(N)=O)CC1C(=O)[CH]c1nncnc1Br    NC(=O)C1CCCC(Cl)(C(N)=O)CC1C(=O)[CH-]c1nncnc1Br    302